## Calculated interaction energies of C=COCBr and hydrogen chloride, Cl, O···Cl (isolated molecules, molecules kept rigid in the shapes that they have in contact, zero with the same shapes far apart, from a machine-learned potential, ±0.4 kJ/mol)

distance (Å): energy (kJ/mol)
2.83: -7
3.03: -17
3.23: -19
3.43: -18
3.63: -16
3.93: -12
4.23: -9
4.73: -5
5.23: -4
6.23: -2
7.23: -1
9.23: 0